Computed conformers (isolated molecules, atoms numbered as in the SMILES, hydrogens last, ±0.4 kJ/mol)

C1C[C@H]2CN[C@H]3SCC[C@@H]3[C@@H]2C1

{"conformer": "1", "shape": "differs in other angles", "relative_energy_kj_per_mol": 0.00}
{"conformer": "2", "shape": "differs in other angles", "relative_energy_kj_per_mol": 3.79}

C1C[C@H]2CN[C@@H]3SCC[C@H]3[C@@H]2C1

{"conformer": "1", "shape": "C2 on C3 equatorial; S7 on C6 equatorial; C9 on C10 equatorial; C12 on C11 equatorial", "relative_energy_kj_per_mol": 0.00}
{"conformer": "2", "shape": "C2 on C3 equatorial; S7 on C6 equatorial; C9 on C10 equatorial; C12 on C11 equatorial", "relative_energy_kj_per_mol": 3.24}